# Tautomeric equilibria, computed (gas phase, 298.15 K, ±1.4 kJ/mol)

tautomer A,tautomer B,ΔH (A to B) (kJ/mol),ΔG (A to B) (kJ/mol)
OC(C=S)OCBr,O=C(CS)OCBr,-98.9,-101.3
OC(=CS)OCBr,O=C(CS)OCBr,-80.5,-82.8
OC(=CS)OCCl,O=C(CS)OCCl,-80.9,-83.2
OC(C=S)OCCl,O=C(CS)OCCl,-99.9,-102.2
OC(=CS)OCF,O=C(CS)OCF,-79.6,-83.2
OC(C=S)OCF,O=C(CS)OCF,-100.2,-102.2